Calculated bond strengths (isolated molecules, 298.15 K, from a machine-learned potential, ±0.6 kcal/mol)

C=C(COC=COC(F)(F)F)C1CO1:

bond  radicals formed                    bond dissociation enthalpy (kcal/mol)
C-O   [CH2]C(=C)C1CO1 + [O]C=COC(F)(F)F  45.9
C-O   C=C(COC=C[O])C1CO1 + F[C](F)F      71.5
C-H   C=C([CH]OC=COC(F)(F)F)C1CO1 + [H]  84.3
C-H   C=C(COC=COC(F)(F)F)[C]1CO1 + [H]   94.7
C-C   C=[C]C1CO1 + [CH2]OC=COC(F)(F)F    97.9
C-O   C=C(C[O])C1CO1 + [CH]=COC(F)(F)F   100.3
C-H   C=C(COC=COC(F)(F)F)C1[CH]O1 + [H]  104.3
C-O   [CH]=COCC(=C)C1CO1 + [O]C(F)(F)F   106.4
C-C   C=[C]COC=COC(F)(F)F + [CH]1CO1     107.3
C-H   C=C(CO[C]=COC(F)(F)F)C1CO1 + [H]   109.9
C-H   C=C(COC=[C]OC(F)(F)F)C1CO1 + [H]   111.8
C-H   [CH]=C(COC=COC(F)(F)F)C1CO1 + [H]  113.1
C-F   C=C(COC=CO[C](F)F)C1CO1 + [F]      128.1

C=C(COC=COC(F)(F)F)CC(=O)O:

bond  radicals formed                      bond dissociation enthalpy (kcal/mol)
C-O   [CH2]C(=C)CC(=O)O + [O]C=COC(F)(F)F  47.8
C-O   C=C(COC=C[O])CC(=O)O + F[C](F)F      71.0
C-C   [CH2]C(=C)COC=COC(F)(F)F + O=[C]O    80.9
C-H   C=C([CH]OC=COC(F)(F)F)CC(=O)O + [H]  84.5
C-H   C=C([CH]C(=O)O)COC=COC(F)(F)F + [H]  85.7
C-C   C=[C]COC=COC(F)(F)F + [CH2]C(=O)O    97.4
C-C   C=[C]CC(=O)O + [CH2]OC=COC(F)(F)F    98.9
C-O   C=C(C[O])CC(=O)O + [CH]=COC(F)(F)F   99.5
C-O   [CH]=COCC(=C)CC(=O)O + [O]C(F)(F)F   108.0
C-H   C=C(CO[C]=COC(F)(F)F)CC(=O)O + [H]   109.2
C-O   C=C(C[C]=O)COC=COC(F)(F)F + [OH]     109.5
O-H   C=C(COC=COC(F)(F)F)CC([O])=O + [H]   110.6
C-H   C=C(COC=[C]OC(F)(F)F)CC(=O)O + [H]   111.9
C-H   [CH]=C(COC=COC(F)(F)F)CC(=O)O + [H]  112.6
C-F   C=C(COC=CO[C](F)F)CC(=O)O + [F]      128.3

C=C(COC=COC)Cc1ccccc1:

bond  radicals formed                  bond dissociation enthalpy (kcal/mol)
C-O   [CH2]C(=C)Cc1ccccc1 + COC=C[O]   42.4
C-O   C=C(COC=C[O])Cc1ccccc1 + [CH3]   52.4
C-H   C=C([CH]OC=COC)Cc1ccccc1 + [H]   84.1
C-H   C=C([CH]c1ccccc1)COC=COC + [H]   84.3
C-C   C=[C]COC=COC + [CH2]c1ccccc1     89.5
C-C   [CH2]C(=C)COC=COC + [c]1ccccc1   91.0
C-O   C=C(C[O])Cc1ccccc1 + [CH]=COC    95.5
C-O   [CH]=COCC(=C)Cc1ccccc1 + C[O]    95.6
C-C   C=[C]Cc1ccccc1 + [CH2]OC=COC     97.2
C-H   [CH2]OC=COCC(=C)Cc1ccccc1 + [H]  97.7
C-H   C=C(CO[C]=COC)Cc1ccccc1 + [H]    107.3
C-H   C=C(COC=[C]OC)Cc1ccccc1 + [H]    108.1
C-H   C=C(COC=COC)Cc1c[c]ccc1 + [H]    112.1
C-H   [CH]=C(COC=COC)Cc1ccccc1 + [H]   112.1
C-H   C=C(COC=COC)Cc1[c]cccc1 + [H]    112.6
C-H   C=C(COC=COC)Cc1cc[c]cc1 + [H]    112.9

C=C(COC=COc1ccccc1)B(O)O:

bond  radicals formed                    bond dissociation enthalpy (kcal/mol)
C-O   [CH2]C(=C)B(O)O + [O]C=COc1ccccc1  44.8
C-O   C=C(COC=C[O])B(O)O + [c]1ccccc1    70.3
C-O   [CH]=COCC(=C)B(O)O + [O]c1ccccc1   76.7
C-H   C=C([CH]OC=COc1ccccc1)B(O)O + [H]  81.6
C-C   C=[C]B(O)O + [CH2]OC=COc1ccccc1    93.7
C-O   C=C(C[O])B(O)O + [CH]=COc1ccccc1   98.7
C-H   C=C(COC=[C]Oc1ccccc1)B(O)O + [H]   107.7
C-H   [CH]=C(COC=COc1ccccc1)B(O)O + [H]  107.9
C-H   C=C(CO[C]=COc1ccccc1)B(O)O + [H]   109.8
C-H   C=C(COC=COc1cc[c]cc1)B(O)O + [H]   111.9
C-H   C=C(COC=COc1c[c]ccc1)B(O)O + [H]   112.3
O-H   C=C(COC=COc1ccccc1)B([O])O + [H]   114.3
C-H   C=C(COC=COc1[c]cccc1)B(O)O + [H]   115.0
C-B   C=[C]COC=COc1ccccc1 + O[B]O        115.6
B-O   C=C([B]O)COC=COc1ccccc1 + [OH]     150.5